Dissociation curves, calculated (isolated molecules, molecules kept rigid in the shapes that they have in contact, zero with the same shapes far apart, from a machine-learned potential, ±0.4 kJ/mol)

**O=C(O)OCS and N#Cc1ccccc1, H···N**

| distance (Å) | energy (kJ/mol) |
| --- | --- |
| 1.47 | -15.5 |
| 1.67 | -38.2 |
| 1.87 | -43.1 |
| 2.07 | -40.6 |
| 2.27 | -35.5 |
| 2.57 | -27.4 |
| 2.87 | -20.6 |
| 3.37 | -13.0 |
| 3.87 | -8.4 |
| 4.87 | -4.0 |
| 5.87 | -2.1 |
| 7.87 | -0.9 |

**[C-]#[N+]C[N+](=O)[O-] and C1CCOC1, N···O**

| distance (Å) | energy (kJ/mol) |
| --- | --- |
| 2.43 | -20.4 |
| 2.63 | -35.0 |
| 2.83 | -38.3 |
| 3.03 | -36.4 |
| 3.23 | -32.3 |
| 3.53 | -25.5 |
| 3.83 | -19.5 |
| 4.33 | -12.4 |
| 4.83 | -8.1 |
| 5.83 | -3.8 |
| 6.83 | -2.1 |
| 8.83 | -0.8 |

**C=CCCCO and O=c1cccc[nH]1, O···H**

| distance (Å) | energy (kJ/mol) |
| --- | --- |
| 1.46 | -20.4 |
| 1.66 | -42.2 |
| 1.86 | -46.9 |
| 2.06 | -44.3 |
| 2.26 | -39.0 |
| 2.56 | -30.3 |
| 2.86 | -22.8 |
| 3.36 | -14.0 |
| 3.86 | -8.7 |
| 4.86 | -3.8 |
| 5.86 | -1.8 |
| 7.86 | -0.6 |

**CC=C=COC and CCl, C···Cl**

| distance (Å) | energy (kJ/mol) |
| --- | --- |
| 3.51 | -8.3 |
| 3.71 | -14.0 |
| 3.91 | -15.2 |
| 4.11 | -14.5 |
| 4.31 | -13.0 |
| 4.61 | -10.5 |
| 4.91 | -8.3 |
| 5.41 | -5.5 |
| 5.91 | -3.7 |
| 6.91 | -1.7 |
| 7.91 | -0.9 |
| 9.91 | -0.3 |

**O=C(CO)CCl and CC=O, Cl···C**

| distance (Å) | energy (kJ/mol) |
| --- | --- |
| 2.98 | -19.0 |
| 3.18 | -29.2 |
| 3.38 | -31.6 |
| 3.58 | -30.2 |
| 3.78 | -27.2 |
| 4.08 | -22.1 |
| 4.38 | -17.3 |
| 4.88 | -11.3 |
| 5.38 | -7.3 |
| 6.38 | -3.3 |
| 7.38 | -1.7 |
| 9.38 | -0.6 |

**NC=O and NO, O···H**

| distance (Å) | energy (kJ/mol) |
| --- | --- |
| 1.50 | -12.4 |
| 1.70 | -33.0 |
| 1.90 | -37.6 |
| 2.10 | -35.1 |
| 2.30 | -30.2 |
| 2.60 | -22.4 |
| 2.90 | -15.9 |
| 3.40 | -8.8 |
| 3.90 | -5.0 |
| 4.90 | -1.9 |
| 5.90 | -0.8 |
| 7.90 | -0.3 |